**Bond strengths, computed (isolated molecules, 298.15 K, ±2 kJ/mol)**

**CS(=O)(=O)CCCC=O**

{"bond": "C-S", "radicals_formed": "methyl radical ([CH3]) + O=CCCC[S](=O)=O", "bond_dissociation_enthalpy_kj_per_mol": 300}
{"bond": "C-S", "radicals_formed": "C[S](=O)=O + [CH2]CCC=O", "bond_dissociation_enthalpy_kj_per_mol": 307}
{"bond": "C-C", "radicals_formed": "[CH2]S(C)(=O)=O + [CH2]CC=O", "bond_dissociation_enthalpy_kj_per_mol": 392}
{"bond": "C-C", "radicals_formed": "[CH2]CS(C)(=O)=O + [CH2]C=O", "bond_dissociation_enthalpy_kj_per_mol": 348}
{"bond": "C-C", "radicals_formed": "[CH2]CCS(C)(=O)=O + formyl radical ([CH]=O)", "bond_dissociation_enthalpy_kj_per_mol": 356}
{"bond": "C-H", "radicals_formed": "[CH2]S(=O)(=O)CCCC=O + hydrogen atom ([H])", "bond_dissociation_enthalpy_kj_per_mol": 438}
{"bond": "C-H", "radicals_formed": "CS(=O)(=O)[CH]CCC=O + hydrogen atom ([H])", "bond_dissociation_enthalpy_kj_per_mol": 420}
{"bond": "C-H", "radicals_formed": "CS(=O)(=O)C[CH]CC=O + hydrogen atom ([H])", "bond_dissociation_enthalpy_kj_per_mol": 413}
{"bond": "C-H", "radicals_formed": "CS(=O)(=O)CC[CH]C=O + hydrogen atom ([H])", "bond_dissociation_enthalpy_kj_per_mol": 384}
{"bond": "C-H", "radicals_formed": "CS(=O)(=O)CCC[C]=O + hydrogen atom ([H])", "bond_dissociation_enthalpy_kj_per_mol": 377}

**CSCC(C)CC=O**

{"bond": "C-S", "radicals_formed": "methyl radical ([CH3]) + CC(C[S])CC=O", "bond_dissociation_enthalpy_kj_per_mol": 306}
{"bond": "C-S", "radicals_formed": "C[S] + [CH2]C(C)CC=O", "bond_dissociation_enthalpy_kj_per_mol": 309}
{"bond": "C-C", "radicals_formed": "[CH2]SC + C[CH]CC=O", "bond_dissociation_enthalpy_kj_per_mol": 340}
{"bond": "C-C", "radicals_formed": "CSC[CH]CC=O + methyl radical ([CH3])", "bond_dissociation_enthalpy_kj_per_mol": 366}
{"bond": "C-C", "radicals_formed": "C[CH]CSC + [CH2]C=O", "bond_dissociation_enthalpy_kj_per_mol": 338}
{"bond": "C-C", "radicals_formed": "[CH2]C(C)CSC + formyl radical ([CH]=O)", "bond_dissociation_enthalpy_kj_per_mol": 354}
{"bond": "C-H", "radicals_formed": "[CH2]SCC(C)CC=O + hydrogen atom ([H])", "bond_dissociation_enthalpy_kj_per_mol": 396}
{"bond": "C-H", "radicals_formed": "CS[CH]C(C)CC=O + hydrogen atom ([H])", "bond_dissociation_enthalpy_kj_per_mol": 392}
{"bond": "C-H", "radicals_formed": "CSC[C](C)CC=O + hydrogen atom ([H])", "bond_dissociation_enthalpy_kj_per_mol": 405}
{"bond": "C-H", "radicals_formed": "[CH2]C(CC=O)CSC + hydrogen atom ([H])", "bond_dissociation_enthalpy_kj_per_mol": 425}
{"bond": "C-H", "radicals_formed": "CSCC(C)[CH]C=O + hydrogen atom ([H])", "bond_dissociation_enthalpy_kj_per_mol": 379}
{"bond": "C-H", "radicals_formed": "CSCC(C)C[C]=O + hydrogen atom ([H])", "bond_dissociation_enthalpy_kj_per_mol": 375}